Bond dissociation enthalpy by substituent (computed, gas phase, 298.15 K, machine-learned potential, ±0.4 kcal/mol):

substituent: molecule | product | bond dissociation enthalpy (kcal/mol)
- methylthio: CSCCCF | CSC[CH]CF + [H] | 99.0
- H: CCCF | C[CH]CF + [H] | 99.7
- 4-methoxyphenyl: COc1ccc(CCCF)cc1 | COc1ccc(C[CH]CF)cc1 + [H] | 100.4
- carboxymethyl: O=C(O)CCCCF | O=C(O)CC[CH]CF + [H] | 100.5
- oxiranyl: FCCCC1CO1 | FC[CH]CC1CO1 + [H] | 100.6
- fluoromethyl: FCCCCF | FC[CH]CCF + [H] | 100.7
- methoxy: COCCCF | COC[CH]CF + [H] | 101.7
- acetoxy: CC(=O)OCCCF | CC(=O)OC[CH]CF + [H] | 102.0